# Computed bonds broken and formed (gas phase, 298.15 K, bond dissociation enthalpies in kcal/mol, ±0.6 kcal/mol)

CC(=O)Oc1c[nH]c2cc(C(C)C)ccc12 + OO → CC(C)c1ccc2c(O)c[nH]c2c1 + CC(=O)OO; broken C-O in CC(=O)Oc1c[nH]c2cc(C(C)C)ccc12 104.8, O-O in OO 50.1; formed C-O in CC(C)c1ccc2c(O)c[nH]c2c1 112.7, O-O in CC(=O)OO 45.8; ΔH 154.9 - 158.5 = -3.6 kcal/mol

CC(=O)Oc1c[nH]c2cc(C=O)ccc12 + Cl → O=Cc1ccc2c(OC(=O)CCl)c[nH]c2c1 + [H][H]; broken C-H in CC(=O)Oc1c[nH]c2cc(C=O)ccc12 97.9, Cl-H in Cl 103.0; formed C-Cl in O=Cc1ccc2c(OC(=O)CCl)c[nH]c2c1 75.2, H-H in [H][H] 104.1; ΔH 200.9 - 179.3 = 21.6 kcal/mol

CC(=O)Oc1c[nH]c2cc(CN)ccc12 + F → NCc1ccc2c(F)c[nH]c2c1 + CC(=O)O; broken C-O in CC(=O)Oc1c[nH]c2cc(CN)ccc12 104.8, F-H in F 136.3; formed C-F in NCc1ccc2c(F)c[nH]c2c1 127.5, O-H in CC(=O)O 109.3; ΔH 241.1 - 236.8 = 4.3 kcal/mol